Computed positions (nm), displacements from the relaxed shape (nm), forces (kJ/mol/nm, ±9) and work on the way back, half of force times distance (kJ/mol), distorted molecules. Atoms in the order of the SMILES, hydrogens last

# CC(=O)CCOC(=O)/C=C\O

atom x y z dx dy dz Fx Fy Fz work
C1 -0.0640 -0.1908 -0.2868 0.0048 -0.0219 -0.0153 -2087 6580 3385 103.0
C2 -0.0605 -0.2054 -0.1351 -0.0023 -0.0099 -0.0114 -595 1174 581 8.4
O3 0.0012 -0.2902 -0.0771 -0.0051 -0.0025 0.0021 665 -1099 67 0.3
C4 -0.1451 -0.1056 -0.0528 -0.0099 -0.0043 -0.0199 17144 2851 22 91.2
C5 -0.0806 -0.0995 0.1291 0.0025 0.0019 0.0202 7368 -13513 -9660 101.2
O6 0.0406 -0.0461 0.1221 -0.0072 -0.0040 0.0073 883 1902 607 4.8
C7 0.0398 0.0909 0.1194 -0.0117 -0.0004 0.0017 1358 1518 -1076 9.2
O8 -0.0570 0.1736 0.1026 -0.0073 0.0129 -0.0124 2674 -4031 1028 42.1
C9 0.1866 0.1229 0.1242 0.0004 -0.0218 0.0001 -5046 10887 472 119.7
C10 0.2076 0.2821 0.1264 0.0028 0.0038 -0.0018 -4023 -5079 -79 15.2
O11 0.0952 0.3641 0.1272 -0.0130 -0.0054 0.0003 17304 5106 -2001 126.6
H12 -0.0029 -0.0799 -0.2938 0.0149 -0.0047 0.0005 -1271 -3089 -396 2.3
H13 -0.0172 -0.2741 -0.3252 0.0061 -0.0242 0.0022 358 -1429 -1735 -16.5
H14 -0.1802 -0.1465 -0.2921 -0.0071 0.0100 0.0084 2775 -1848 -1144 23.9
H15 -0.1292 -0.0092 -0.0741 0.0061 -0.0089 -0.0002 -201 3307 -1208 15.2
H16 -0.2201 -0.1384 -0.0355 0.0193 -0.0037 -0.0023 -16363 -6228 3049 149.9
H17 -0.1410 -0.0472 0.1594 0.0089 -0.0003 -0.0156 -11011 8965 6230 98.9
H18 -0.0796 -0.2177 0.1465 -0.0111 -0.0147 0.0024 119 2970 229 22.2
H19 0.2726 0.0788 0.1156 0.0023 0.0013 -0.0102 3906 -3384 -308 -3.9
H20 0.3063 0.3315 0.1242 0.0026 0.0101 -0.0089 -959 -117 28 2.0
H21 0.0188 0.3431 0.1389 -0.0048 0.0233 0.0162 -13001 -5447 1906 16.8

Sum of the work: 932.4 kJ/mol. Energy above the relaxed shape: 980.9 kJ/mol

# Nc1ccc(COCCF)cc1

atom x y z dx dy dz Fx Fy Fz work
N1 0.3612 -0.0283 0.1884 0.0000 0.0000 0.0000 -1 68 70 0.0
C2 0.2576 -0.0073 0.0972 0.0000 0.0000 0.0000 195 -985 -527 0.0
C3 0.2281 -0.1025 -0.0003 0.0000 0.0000 0.0000 1012 7 927 0.0
C4 0.1207 -0.0834 -0.0866 0.0000 0.0000 0.0000 4964 -7753 -985 0.0
C5 0.0506 0.0166 -0.0797 0.0096 -0.0136 -0.0009 -8266 11638 847 119.2
C6 -0.0758 0.0515 -0.1711 0.0000 0.0000 0.0000 1048 -1249 303 0.0
O7 -0.1981 0.0711 -0.1020 0.0000 0.0000 0.0000 521 -30 100 0.0
C8 -0.2386 -0.0431 -0.0304 0.0000 0.0000 0.0000 -14 -30 19 0.0
C9 -0.3722 -0.0158 0.0319 0.0000 0.0000 0.0000 -20 -17 25 0.0
F10 -0.4715 -0.0132 -0.0647 0.0000 0.0000 0.0000 11 7 -1 0.0
C11 0.0709 0.1250 0.0194 0.0000 0.0000 0.0000 1241 -2101 -358 0.0
C12 0.1771 0.1067 0.1064 0.0000 0.0000 0.0000 -755 748 -159 0.0
H13 0.3988 0.0560 0.2283 0.0000 0.0000 0.0000 14 16 -2 0.0
H14 0.4345 -0.0884 0.1546 0.0000 0.0000 0.0000 -17 3 1 0.0
H15 0.2886 -0.1918 -0.0078 0.0000 0.0000 0.0000 27 15 32 0.0
H16 0.0989 -0.1588 -0.1613 0.0000 0.0000 0.0000 104 -153 -15 0.0
H17 -0.0624 0.1417 -0.2306 0.0000 0.0000 0.0000 244 -3 197 0.0
H18 -0.0846 -0.0337 -0.2396 0.0000 0.0000 0.0000 -219 13 -175 0.0
H19 -0.1669 -0.0671 0.0491 0.0000 0.0000 0.0000 3 15 -10 0.0
H20 -0.2459 -0.1299 -0.0971 0.0000 0.0000 0.0000 6 3 -11 0.0
H21 -0.3715 0.0810 0.0818 0.0000 0.0000 0.0000 -11 -3 0 0.0
H22 -0.3974 -0.0943 0.1033 0.0000 0.0000 0.0000 9 12 -18 0.0
H23 0.0093 0.2135 0.0278 0.0000 0.0000 0.0000 -140 -221 -299 0.0
H24 0.1984 0.1809 0.1824 0.0000 0.0000 0.0000 43 3 37 0.0

Sum of the work: 119.2 kJ/mol. Energy above the relaxed shape: 107.6 kJ/mol

# N#CC[SiH2]c1ccc([N+](=O)[O-])cc1

atom x y z dx dy dz Fx Fy Fz work
N1 0.1167 -0.2878 0.2319 0.0038 -0.0032 0.0043 1024 435 -2080 3.2
C2 0.1647 -0.2679 0.1258 0.0037 -0.0016 0.0018 -1765 -828 2887 0.0
C3 0.2184 -0.2357 -0.0014 -0.0020 -0.0020 0.0032 1222 1122 -582 3.3
Si4 0.2287 -0.0422 -0.0203 -0.0024 0.0036 0.0055 421 -135 -1139 3.9
C5 0.0557 0.0347 -0.0218 -0.0046 0.0070 -0.0031 3181 -2445 3612 21.5
C6 -0.0125 0.0357 0.1020 -0.0031 0.0007 -0.0007 2644 -952 968 4.8
C7 -0.1332 0.0874 0.1081 0.0051 0.0010 -0.0001 -4096 852 1680 10.1
C8 -0.1969 0.1299 -0.0112 -0.0002 -0.0004 -0.0016 -451 149 2580 2.0
N9 -0.3284 0.1863 -0.0080 0.0049 0.0015 -0.0032 -2 -702 6438 10.8
O10 -0.3813 0.1980 0.1066 0.0060 0.0059 0.0022 833 -216 -1080 -0.7
O11 -0.3821 0.2172 -0.1048 0.0018 -0.0022 0.0057 -2130 1364 -4865 17.3
C12 -0.1373 0.1253 -0.1267 -0.0057 0.0004 0.0050 2486 -401 -4621 18.7
C13 -0.0046 0.0694 -0.1306 -0.0019 -0.0039 0.0045 -2127 2113 -4736 12.8
H14 0.1630 -0.2737 -0.0858 0.0034 0.0026 -0.0014 -428 -219 -37 1.0
H15 0.3194 -0.2788 -0.0079 -0.0006 -0.0011 0.0029 -147 252 -60 0.2
H16 0.3147 0.0152 0.0884 -0.0012 0.0083 0.0060 -322 -237 -312 1.7
H17 0.2926 -0.0214 -0.1602 0.0017 -0.0030 -0.0023 -414 -58 1042 1.5
H18 0.0386 -0.0058 0.1919 0.0023 -0.0055 -0.0023 -560 492 -683 1.2
H19 -0.1959 0.0936 0.2025 -0.0027 0.0009 0.0017 1027 -108 -1280 2.5
H20 -0.1780 0.1625 -0.2247 0.0034 0.0021 -0.0041 79 -438 1411 3.2
H21 0.0471 0.0678 -0.2294 -0.0022 -0.0013 0.0005 -475 -40 860 -0.8

Sum of the work: 118.2 kJ/mol. Energy above the relaxed shape: 112.6 kJ/mol

# C=C(CO/C=C\C(N)=O)c1ccc(C)cc1

atom x y z dx dy dz Fx Fy Fz work
C1 0.2121 0.1777 -0.1585 -0.0028 -0.0052 0.0060 7145 3850 -9035 47.1
C2 0.1666 0.1533 -0.0481 0.0193 0.0054 0.0064 -7672 -2898 4205 68.4
C3 0.2222 0.1384 0.0929 0.0066 -0.0064 0.0137 1050 834 -5963 40.1
O4 0.1997 0.0118 0.1247 0.0027 -0.0062 -0.0180 -4280 1656 4914 55.1
C5 0.2640 -0.0877 0.0875 -0.0037 -0.0049 0.0023 8658 3968 -2870 29.0
C6 0.2309 -0.2065 0.0766 0.0031 0.0038 -0.0058 -3981 -5439 1105 19.7
C7 0.1019 -0.2572 0.1324 0.0032 0.0110 0.0053 -530 -2693 -1238 18.9
N8 0.0050 -0.1873 0.1924 -0.0021 -0.0040 0.0120 -2114 2668 397 0.7
O9 0.0736 -0.3763 0.1233 -0.0044 0.0117 0.0080 1152 -847 -503 9.5
C10 0.0015 0.1090 -0.0751 -0.0039 0.0027 -0.0179 2634 3925 8937 79.8
C11 -0.0811 0.1513 0.0555 0.0022 0.0068 0.0118 135 -2551 -5707 42.2
C12 -0.2114 0.0943 0.0305 0.0046 -0.0094 -0.0102 2893 11399 15358 125.2
C13 -0.2546 0.0261 -0.0578 0.0095 0.0037 0.0040 -10331 -6808 -5232 72.1
C14 -0.4128 -0.0202 -0.0612 -0.0061 0.0051 0.0014 2083 3816 -398 -3.1
C15 -0.1771 -0.0203 -0.1475 -0.0019 -0.0040 0.0144 1936 -4416 -8439 53.8
C16 -0.0465 0.0215 -0.1614 -0.0039 -0.0030 -0.0017 401 -719 -561 -0.8
H17 0.1575 0.1858 -0.2670 -0.0089 -0.0031 -0.0061 1364 -356 2967 14.6
H18 0.3371 0.2168 -0.1583 0.0172 0.0090 0.0014 -3327 -1135 -450 34.0
H19 0.1855 0.2195 0.1396 0.0124 0.0022 -0.0087 -2202 1496 3143 25.7
H20 0.3203 0.1749 0.0778 -0.0019 0.0093 0.0095 1990 -696 188 4.2
H21 0.3760 -0.0612 0.0542 0.0127 -0.0079 0.0112 -2154 -412 408 9.8
H22 0.2940 -0.2772 0.0315 -0.0017 0.0053 -0.0086 577 -788 -86 2.2
H23 -0.0902 -0.2274 0.1839 -0.0053 -0.0068 -0.0113 1413 -268 239 4.2
H24 -0.0052 -0.0892 0.1726 -0.0253 -0.0053 -0.0011 550 385 94 8.0
H25 -0.0389 0.2170 0.1344 0.0106 0.0093 0.0096 -842 -688 -673 10.9
H26 -0.2971 0.1309 0.1139 -0.0137 -0.0048 -0.0054 2226 -910 -1783 8.2
H27 -0.4269 -0.1166 -0.0301 -0.0113 0.0048 -0.0182 -263 -2108 2091 22.6
H28 -0.4829 0.0628 -0.0167 -0.0109 0.0174 -0.0050 1315 -1856 -1002 20.8
H29 -0.4206 -0.0417 -0.1648 0.0223 -0.0035 -0.0004 -948 808 -1263 11.7
H30 -0.2218 -0.0903 -0.2372 -0.0119 -0.0099 0.0048 1170 1510 2326 8.9
H31 0.0298 -0.0143 -0.2255 0.0042 -0.0051 0.0111 -47 -730 -1170 4.7

Sum of the work: 848.5 kJ/mol. Energy above the relaxed shape: 878.5 kJ/mol